Vibrations of C[C@H](C(N)=O)[C@@H]1CCN[C@@H]1CCc1ccccc1, C15H22N2O, computed (isolated molecules, harmonic)

Harmonic vibrations (cm^-1): 22, 37, 61, 68, 85, 107, 122, 136, 172, 196, 202, 232, 254, 272, 325, 351, 374, 414, 415, 426, 483, 484, 507, 557, 580, 626, 628, 660, 709, 718, 766, 777, 779, 813, 819, 823, 852, 866, 904, 928, 941, 959, 978, 990, 991, 1007, 1012, 1019, 1049, 1053, 1058, 1081, 1083, 1092, 1106, 1132, 1158, 1166, 1173, 1187, 1194, 1198, 1230, 1239, 1248, 1279, 1299, 1309, 1318, 1326, 1337, 1354, 1356, 1364, 1369, 1398, 1402, 1410, 1421, 1468, 1486, 1488, 1500, 1501, 1504, 1510, 1526, 1532, 1625, 1629, 1652, 1757, 3016, 3036, 3042, 3044, 3046, 3051, 3059, 3069, 3084, 3097, 3100, 3116, 3121, 3133, 3159, 3173, 3185, 3195, 3207, 3525, 3582, 3710
Zero-point energy: 926 kJ/mol
Entropy at 298.15 K (vibrations below 60 cm^-1 counted as 60): 556.6 J/(mol K)
Rotational constants (GHz): 0.615, 0.320, 0.248